Geometry, computed (gas phase, Å, at the energy minimum):

C=CC[C@@H]1CCC=C[C@H]1C=O, C10H14O:

25
C=CC[C@@H]1CCC=C[C@H]1C=O
C 1.8523 -0.3308 -2.7216
C 2.0436 0.0607 -1.4622
C 1.3815 -0.5523 -0.2695
C 0.5199 0.4517 0.5074
C 0.0588 -0.1206 1.8475
C -0.8274 -1.3480 1.6651
C -1.8653 -1.1293 0.6063
C -1.8129 -0.1292 -0.2763
C -0.6938 0.8816 -0.3122
C -1.2432 2.2280 0.1060
O -0.7569 2.9423 0.9481
H 1.1905 -1.1549 -2.9558
H 2.3574 0.1522 -3.5456
H 2.7136 0.8921 -1.2646
H 2.1489 -0.9346 0.4104
H 0.7768 -1.4042 -0.5880
H 1.1210 1.3417 0.7055
H -0.4988 0.6518 2.3797
H 0.9267 -0.3700 2.4598
H -0.2264 -2.2234 1.4003
H -1.3168 -1.6000 2.6075
H -2.6875 -1.8326 0.5529
H -2.6017 -0.0233 -1.0117
H -0.3993 1.0124 -1.3621
H -2.1612 2.5388 -0.4267

Rotational constants (GHz): 1.319, 0.922, 0.739

C=CC[C@@H]1CCC=C[C@@H]1S, C9H14S:

24
C=CC[C@@H]1CCC=C[C@@H]1S
C 2.7287 2.1319 0.2685
C 1.4200 2.0162 0.4930
C 0.7689 0.8478 1.1646
C -0.3436 0.2202 0.3268
C -1.0174 -0.9361 1.0538
C -2.2731 -1.3815 0.3141
C -2.0443 -1.4774 -1.1651
C -0.9748 -0.9700 -1.7831
C 0.1165 -0.2350 -1.0621
S 1.5658 -1.3601 -1.0483
H 3.4201 1.3600 0.5832
H 3.1441 3.0015 -0.2197
H 0.7594 2.8155 0.1692
H 0.3254 1.1760 2.1091
H 1.5183 0.0918 1.4080
H -1.1026 0.9927 0.1428
H -0.3083 -1.7657 1.1151
H -1.2628 -0.6444 2.0762
H -2.6180 -2.3456 0.6927
H -3.0884 -0.6753 0.5018
H -2.7993 -1.9813 -1.7563
H -0.8542 -1.0956 -2.8513
H 0.4209 0.6291 -1.6527
H 2.4987 -0.4145 -0.8802

Rotational constants (GHz): 1.758, 0.841, 0.676

CC#C[C@@H]1C=CCCC1, C9H12:

21
CC#C[C@@H]1C=CCCC1
C 0.8636 3.9304 -0.8241
C 0.7156 2.4797 -0.7429
C 0.5896 1.2814 -0.6754
C 0.4138 -0.1698 -0.5641
C -0.9976 -0.5656 -0.9349
C -1.7008 -1.4824 -0.2682
C -1.1644 -2.2515 0.9044
C 0.3501 -2.1189 1.0132
C 0.7685 -0.6653 0.8424
H 1.7959 4.1992 -1.3173
H 0.0428 4.3699 -1.3882
H 0.8658 4.3735 0.1701
H 1.0992 -0.6419 -1.2773
H -1.4373 -0.0548 -1.7820
H -2.7171 -1.6902 -0.5810
H -1.6378 -1.8865 1.8213
H -1.4511 -3.3008 0.8141
H 0.8228 -2.7220 0.2335
H 0.6967 -2.5054 1.9718
H 0.2446 -0.0427 1.5715
H 1.8371 -0.5364 1.0132

Rotational constants (GHz): 4.139, 0.812, 0.728